## Computed tautomeric equilibria (isolated molecules, 298.15 K, from a machine-learned potential, ±0.4 kcal/mol)

| tautomer A | tautomer B | ΔH (A to B) (kcal/mol) | ΔG (A to B) (kcal/mol) |
| --- | --- | --- | --- |
| N#CCC(=O)OCCO | N#CC=C(O)OCCO | 17.2 | 17.5 |
| CSC(O)C(=O)OCN | CSC(O)=C(O)OCN | 25.0 | 24.7 |
| CSC(O)C(=O)OCN | CSC(=O)C(O)OCN | 8.0 | 8.0 |